**Computed reaction energies (gas phase, 298.15 K, ±3 kJ/mol)**

reaction: ΔH (kJ/mol)
C=CCC(O)CC(C)(O)O = C=CCC(O)CC(C)=O + water (O): 21
CC(=O)CC(O)CCCCl = C=CCC(O)CC(C)=O + hydrogen chloride (Cl): 59
C=CCC=CC(C)=O + water (O) = C=CCC(O)CC(C)=O: -50
CC(=O)CC(O)CC(C)O = C=CCC(O)CC(C)=O + water (O): 55
COC(C)(O)CP(=O)(O)O = CC(=O)CP(=O)(O)O + methanol (CO): 57
CN=C(C)CP(=O)(O)O + water (O) = CC(=O)CP(=O)(O)O + methylamine (CN): 12
CC(O)(O)CP(=O)(O)O = CC(=O)CP(=O)(O)O + water (O): 29
O=C(CCl)CP(=O)(O)O + hydrogen chloride (Cl) = CC(=O)CP(=O)(O)O + chlorine (ClCl): 99
COc1nc(F)c([N+](=O)[O-])o1 + water (O) = COc1nc(F)co1 + nitric acid (O[N+](=O)[O-]): 89
Fc1coc(OCCl)n1 + hydrogen chloride (Cl) = COc1nc(F)co1 + chlorine (ClCl): 115
COc1nc(F)c(Cl)o1 + hydrogen chloride (Cl) = COc1nc(F)co1 + chlorine (ClCl): 98
N#CCC(=S)CCl + hydrogen chloride (Cl) = CC(=S)CC#N + chlorine (ClCl): 105
CC(=S)C(Cl)C#N + hydrogen chloride (Cl) = CC(=S)CC#N + chlorine (ClCl): 93
acetonitrile (CC#N) + CC(C)=S = CC(=S)CC#N + methane (C): 6
CC(=S)CC(N)=O = CC(=S)CC#N + water (O): 83